Isomers (calculated, gas phase, 298.15 K):

C9H13BO3 (±0.6 kcal/mol):

isomer: ΔH relative to the lowest isomer listed (kcal/mol)
Cc1cc(C)c(CO)c(B(O)O)c1: 0.0
Cc1ccc(COCB(O)O)cc1: 13.3
COc1cccc([C@@H](C)B(O)O)c1: 14.6
OB(O)[C@@H]1CC[C@H](c2ccco2)C1: 17.1
CCOB(O)COc1ccccc1: 22.5
C=C[C@@H](OC/C=C\C#CC)B(O)O: 77.9

C8H14O2 (±0.2 kcal/mol):

C=C[C@@H]1C[C@@H](CO)[C@H]1OC: 0.0
C=C[C@@H]1C[C@H](CO)[C@H]1OC: 1.0
C=C[C@@H]1C[C@@H](CO)[C@@H]1OC: 2.1
C=C[C@@H]1C[C@H](CO)[C@@H]1OC: 2.2

C5H12N2S (±0.4 kcal/mol):

CC(C)(C)NC(N)=S: 0.0
NC[C@@H]1CCN(S)C1: 29.5
CSN1CCNCC1: 31.6
CS[C@@H]1CCN(N)C1: 41.1